# Bond dissociation enthalpies, computed (gas phase, 298.15 K, ±2 kJ/mol)

## CP(C)c1nc[nH]n1

| bond | radicals formed | bond dissociation enthalpy (kJ/mol) |
| --- | --- | --- |
| C-H | CP(C)c1n[c][nH]n1 + [H] | 493.2 |
| N-H | CP(C)C1=N[N]C=N1 + [H] | 421.5 |
| C-H | [CH2]P(C)c1nc[nH]n1 + [H] | 411.4 |
| C-P | C[P]C + [c]1nc[nH]n1 | 386.6 |
| C-P | [CH3] + C[P]c1nc[nH]n1 | 299.8 |

## C1CCC2SCSC2C1

| bond | radicals formed | bond dissociation enthalpy (kJ/mol) |
| --- | --- | --- |
| C-H | [CH]1CCC2SCSC2C1 + [H] | 414.9 |
| C-H | [CH]1CCCC2SCSC12 + [H] | 408.3 |
| C-H | C1CCC2SCS[C]2C1 + [H] | 379.6 |
| C-H | [CH]1SC2CCCCC2S1 + [H] | 361.9 |

## NC(CO)C(=O)NCO

| bond | radicals formed | bond dissociation enthalpy (kJ/mol) |
| --- | --- | --- |
| N-H | NC(CO)C(=O)[N]CO + [H] | 471.0 |
| O-H | NC(CO)C(=O)NC[O] + [H] | 448.9 |
| O-H | NC(C[O])C(=O)NCO + [H] | 447.1 |
| N-H | [NH]C(CO)C(=O)NCO + [H] | 428.8 |
| C-N | [NH]C(=O)C(N)CO + [CH2]O | 422.0 |
| C-N | NC([C]=O)CO + [NH]CO | 420.4 |
| C-O | [CH2]C(N)C(=O)NCO + [OH] | 407.6 |
| C-H | NC([CH]O)C(=O)NCO + [H] | 403.0 |
| C-O | [CH2]NC(=O)C(N)CO + [OH] | 384.3 |
| C-H | NC(CO)C(=O)N[CH]O + [H] | 384.1 |
| C-N | [NH2] + O=C([CH]CO)NCO | 361.7 |
| C-H | N[C](CO)C(=O)NCO + [H] | 360.4 |
| C-C | N[CH]CO + O=[C]NCO | 359.2 |
| C-C | N[CH]C(=O)NCO + [CH2]O | 318.2 |

## CC(=O)NCCCBr

| bond | radicals formed | bond dissociation enthalpy (kJ/mol) |
| --- | --- | --- |
| N-H | CC(=O)[N]CCCBr + [H] | 449.7 |
| C-H | CC(=O)NCC[CH]Br + [H] | 414.3 |
| C-H | [CH2]C(=O)NCCCBr + [H] | 411.8 |
| C-N | CC([NH])=O + [CH2]CCBr | 406.4 |
| C-H | CC(=O)NC[CH]CBr + [H] | 405.7 |
| C-N | C[C]=O + [NH]CCCBr | 403.7 |
| C-H | CC(=O)N[CH]CCBr + [H] | 392.9 |
| C-C | [CH2]CNC(C)=O + [CH2]Br | 383.8 |
| C-C | [CH3] + O=[C]NCCCBr | 370.7 |
| C-C | [CH2]NC(C)=O + [CH2]CBr | 345.2 |
| C-Br | [CH2]CCNC(C)=O + [Br] | 303.0 |

## C#CCCC(S)CC=O

| bond | radicals formed | bond dissociation enthalpy (kJ/mol) |
| --- | --- | --- |
| C-H | [C]#CCCC(S)CC=O + [H] | 556.6 |
| C-C | [C]#C + [CH2]CC(S)CC=O | 520.9 |
| C-H | C#CC[CH]C(S)CC=O + [H] | 414.9 |
| C-H | C#CCC[C](S)CC=O + [H] | 389.0 |
| C-H | C#CCCC(S)[CH]C=O + [H] | 378.3 |
| C-H | C#CCCC(S)C[C]=O + [H] | 374.5 |
| C-H | C#C[CH]CC(S)CC=O + [H] | 369.4 |
| S-H | C#CCCC([S])CC=O + [H] | 368.8 |
| C-C | C#CC[CH2] + O=CC[CH]S | 351.6 |
| C-C | C#CCCC([CH2])S + [CH]=O | 345.4 |
| C-C | C#C[CH2] + [CH2]C(S)CC=O | 326.8 |
| C-C | C#CCC[CH]S + [CH2]C=O | 320.8 |
| C-S | C#CCC[CH]CC=O + [SH] | 310.5 |

## C#CC1CCN(SC)C1

| bond | radicals formed | bond dissociation enthalpy (kJ/mol) |
| --- | --- | --- |
| C-H | [C]#CC1CCN(SC)C1 + [H] | 557.8 |
| C-C | [C]#C + CSN1C[CH]CC1 | 511.7 |
| C-H | C#CC1[CH]CN(SC)C1 + [H] | 412.1 |
| C-H | C#CC1CCN(S[CH2])C1 + [H] | 397.3 |
| C-H | C#CC1[CH]N(SC)CC1 + [H] | 380.9 |
| C-H | C#CC1C[CH]N(SC)C1 + [H] | 379.8 |
| C-H | C#C[C]1CCN(SC)C1 + [H] | 358.9 |
| N-S | C#CC1CC[N]C1 + C[S] | 245.1 |
| C-S | C#CC1CCN([S])C1 + [CH3] | 235.7 |

## CSc1[nH]ccc1F

| bond | radicals formed | bond dissociation enthalpy (kJ/mol) |
| --- | --- | --- |
| C-F | CSc1[c]cc[nH]1 + [F] | 544.5 |
| C-H | CSc1[nH]c[c]c1F + [H] | 505.5 |
| C-H | CSc1[nH][c]cc1F + [H] | 499.1 |
| C-S | C[S] + Fc1[c][nH]cc1 | 402.8 |
| C-H | [CH2]Sc1[nH]ccc1F + [H] | 399.8 |
| N-H | CSC1=C(F)C=C[N]1 + [H] | 366.2 |
| C-S | [CH3] + Fc1cc[nH]c1[S] | 241.1 |

## c1cc2conc2nn1

| bond | radicals formed | bond dissociation enthalpy (kJ/mol) |
| --- | --- | --- |
| C-H | [c]1onc2nnccc12 + [H] | 496.7 |
| C-H | [c]1cc2conc2nn1 + [H] | 470.4 |
| C-H | [c]1cnnc2nocc12 + [H] | 464.4 |